# Vibrations of O=C(O)C1C=CC=CC=C1, C8H8O2, computed (gas phase, harmonic)

Harmonic vibrations (cm^-1): 33, 112, 176, 287, 292, 309, 417, 431, 466, 573, 600, 619, 694, 717, 739, 759, 815, 893, 928, 967, 984, 993, 998, 1022, 1038, 1124, 1172, 1207, 1230, 1235, 1261, 1285, 1385, 1398, 1436, 1478, 1588, 1659, 1670, 1818, 3004, 3156, 3164, 3170, 3180, 3190, 3202, 3770
Zero-point energy: 89.6 kcal/mol
Entropy at 298.15 K (vibrations below 60 cm^-1 counted as 60): 380.0 J/(mol K)
Rotational constants (GHz): 2.747, 0.986, 0.786